Deprotonation enthalpies, calculated (isolated molecules, 298.15 K, ±2 kJ/mol)

**COCC(C)C(N)=O**

ion formed: atom | deprotonation enthalpy (kJ/mol)
- COCC(C)C([NH-])=O: N | 1505
- COC[C-](C)C(N)=O: C | 1552

**NC1CC2CCCC1C2**

- [NH-]C1CC2CCCC1C2: N | 1646

**C(#Cc1cccc2[nH]cnc12)c1c2c(cc3cccnc13)CC2**

- C(#Cc1cccc2[n-]cnc12)c1c2c(cc3cccnc13)CC2: N | 1402